Computed bonds broken and formed (isolated molecules, 298.15 K, bond dissociation enthalpies in kJ/mol, ±2 kJ/mol)

CCCOC(=O)C(N)N(C)C + [H][H] -> CNC + CCCOC(=O)CN; broken N-C in CCCOC(=O)C(N)N(C)C 260.8, H-H in [H][H] 435.4; formed N-H in CNC 392.6, C-H in CCCOC(=O)CN 338.8; ΔH 696.2 - 731.4 = -35.2 kJ/mol

CCCOC(=O)C(N)OC(C)=O + BrBr -> CC(=O)OC(N)C(=O)OCC(C)Br + Br; broken C-H in CCCOC(=O)C(N)OC(C)=O 413.1, Br-Br in BrBr 192.5; formed C-Br in CC(=O)OC(N)C(=O)OCC(C)Br 295.5, H-Br in Br 364.7; ΔH 605.6 - 660.2 = -54.6 kJ/mol

CCCOC(=O)C(N)SC + [H][H] -> CCCOC=O + CSCN; broken C-C in CCCOC(=O)C(N)SC 350.1, H-H in [H][H] 435.4; formed C-H in CCCOC=O 413.5, C-H in CSCN 376.7; ΔH 785.5 - 790.2 = -4.7 kJ/mol